# Calculated enthalpies of homolysis (isolated molecules, 298.15 K, machine-learned potential, ±3 kJ/mol)

## CC(=O)NCC(C(C)=O)C(=O)NCO

bond: radicals formed; enthalpy of homolysis (kJ/mol)
C-C: [CH3] + CC(=O)C(CN[C]=O)C(=O)NCO; 385
C-N: C[C]=O + CC(=O)C(C[NH])C(=O)NCO; 419
C-N: CC([NH])=O + [CH2]C(C(C)=O)C(=O)NCO; 423
C-C: [CH2]NC(C)=O + CC(=O)[CH]C(=O)NCO; 328
C-C: CC(=O)NC[CH]C(=O)NCO + C[C]=O; 338
C-C: CC(=O)NCC([C]=O)C(=O)NCO + [CH3]; 371
C-C: CC(=O)[CH]CNC(C)=O + O=[C]NCO; 358
C-N: CC(=O)NCC([C]=O)C(C)=O + [NH]CO; 428
C-N: CC(=O)NCC(C(C)=O)C([NH])=O + [CH2]O; 417
C-O: [CH2]NC(=O)C(CNC(C)=O)C(C)=O + [OH]; 388
C-H: [CH2]C(=O)NCC(C(C)=O)C(=O)NCO + [H]; 413
N-H: CC(=O)[N]CC(C(C)=O)C(=O)NCO + [H]; 465
C-H: CC(=O)N[CH]C(C(C)=O)C(=O)NCO + [H]; 403
C-H: CC(=O)NC[C](C(C)=O)C(=O)NCO + [H]; 375
C-H: [CH2]C(=O)C(CNC(C)=O)C(=O)NCO + [H]; 401
N-H: CC(=O)NCC(C(C)=O)C(=O)[N]CO + [H]; 463
C-H: CC(=O)NCC(C(C)=O)C(=O)N[CH]O + [H]; 387
O-H: CC(=O)NCC(C(C)=O)C(=O)NC[O] + [H]; 451

## CC(=O)NCC(C(N)=O)C(=O)NCC(C)(C)C

C-C: [CH3] + CC(C)(C)CNC(=O)C(CN[C]=O)C(N)=O; 382
C-N: C[C]=O + CC(C)(C)CNC(=O)C(C[NH])C(N)=O; 425
C-N: CC([NH])=O + [CH2]C(C(N)=O)C(=O)NCC(C)(C)C; 434
C-C: [CH2]NC(C)=O + CC(C)(C)CNC(=O)[CH]C(N)=O; 352
C-C: CC(=O)NC[CH]C(=O)NCC(C)(C)C + N[C]=O; 379
C-N: CC(=O)NCC([C]=O)C(=O)NCC(C)(C)C + [NH2]; 451
C-C: CC(=O)NC[CH]C(N)=O + CC(C)(C)CN[C]=O; 383
C-N: CC(=O)NCC([C]=O)C(N)=O + CC(C)(C)C[NH]; 442
C-N: CC(=O)NCC(C([NH])=O)C(N)=O + [CH2]C(C)(C)C; 425
C-C: [CH2]NC(=O)C(CNC(C)=O)C(N)=O + C[C](C)C; 342
C-C: C[C](C)CNC(=O)C(CNC(C)=O)C(N)=O + [CH3]; 373
C-H: [CH2]C(=O)NCC(C(N)=O)C(=O)NCC(C)(C)C + [H]; 412
N-H: CC(=O)[N]CC(C(N)=O)C(=O)NCC(C)(C)C + [H]; 465
C-H: CC(=O)N[CH]C(C(N)=O)C(=O)NCC(C)(C)C + [H]; 405
C-H: CC(=O)NC[C](C(N)=O)C(=O)NCC(C)(C)C + [H]; 379
N-H: CC(=O)NCC(C([NH])=O)C(=O)NCC(C)(C)C + [H]; 482
N-H: CC(=O)NCC(C(N)=O)C(=O)[N]CC(C)(C)C + [H]; 466
C-H: CC(=O)NCC(C(N)=O)C(=O)N[CH]C(C)(C)C + [H]; 394
C-H: [CH2]C(C)(C)CNC(=O)C(CNC(C)=O)C(N)=O + [H]; 429